Computed positions (Å), a relaxed molecule. Atoms in no particular order

atom x y z
H1 -1.039 -0.966 -1.809
C2 -0.812 -1.056 0.902
C3 -0.024 1.237 1.329
H4 2.250 3.194 -0.240
C5 0.054 0.083 0.546
C6 -1.475 -1.884 0.080
C7 -1.484 -1.878 -1.416
C8 -0.754 -3.093 -1.981
C9 0.968 0.056 -0.513
C10 1.649 2.321 -0.036
C11 1.755 1.169 -0.799
C12 0.680 3.592 1.844
H13 -2.086 -2.649 0.547
O14 1.305 4.597 1.620
H15 1.084 -0.843 -1.100
H16 -0.706 1.272 2.167
H17 -2.520 -1.919 -1.764
O18 0.613 -3.127 -1.601
O19 -0.178 3.495 2.881
H20 -0.969 -1.190 1.967
H21 -1.261 -4.010 -1.666
H22 -0.147 4.351 3.326
H23 2.459 1.126 -1.617
H24 -0.760 -3.064 -3.067
C25 0.758 2.350 1.037
H26 0.644 -3.164 -0.641

Bonds of each atom but hydrogen, with their lengths:
C2: C5 1.474, C6 1.342, H20 1.085
C3: C5 1.397, H16 1.081, C25 1.391
C5: C2 1.474, C3 1.397, C9 1.399
C6: C2 1.342, C7 1.496, H13 1.085
C7: H1 1.088, C6 1.496, C8 1.526, H17 1.094
C8: C7 1.526, O18 1.419, H21 1.094, H24 1.086
C9: C5 1.399, C11 1.393, H15 1.080
C10: H4 1.079, C11 1.386, C25 1.395
C11: C9 1.393, C10 1.386, H23 1.080
C12: O14 1.205, O19 1.349, C25 1.483
O14: C12 1.205
O18: C8 1.419, H26 0.961
O19: C12 1.349, H22 0.965
C25: C3 1.391, C10 1.395, C12 1.483

Double bonds: C2=C6, C12=O14
Aromatic bonds: C3:C5, C3:C25, C5:C9, C9:C11, C10:C11, C10:C25

SMILES: O=C(O)c1cccc(/C=C\CCO)c1

Atoms in the order of the SMILES: O14, C12, O19, C25, C10, C11, C9, C5, C2, C6, C7, C8, O18, C3